# Geometry, calculated (gas phase, Å, at the energy minimum)

## c1cc2c[nH]cc2cc1OC[C@@H]1CC[C@@H]2SCCC[C@@H]2C1, C18H23NOS

44
c1cc2c[nH]cc2cc1OC[C@@H]1CC[C@@H]2SCCC[C@@H]2C1
H 0.151 1.515 -0.515
H -1.404 -0.855 -1.618
H 1.876 -0.230 -3.422
C 0.462 0.367 -4.933
H -0.082 -0.721 0.282
C 0.332 -2.060 -2.021
H 2.313 -1.357 -1.465
H -0.696 -1.068 -6.074
C 1.101 0.530 -3.558
H 1.920 -1.046 1.674
H 1.606 1.497 -3.505
H -0.048 -1.075 2.470
H 0.512 -1.792 -5.020
C -0.209 -0.108 2.920
H -0.270 -2.890 -1.651
C 1.867 -0.195 0.989
C 0.327 2.261 3.203
C -2.533 1.203 5.375
C -0.653 2.449 4.130
C -2.179 -0.810 4.416
H -0.805 3.421 4.578
O 1.587 0.995 1.708
C 0.734 0.761 -1.043
H -0.680 1.202 -2.617
C 1.381 -1.650 -0.973
H -3.019 1.907 6.026
H 1.225 0.476 -5.708
S -1.545 -1.240 -3.899
C -0.218 -0.984 -5.098
C -1.244 0.065 3.885
N -2.935 -0.097 5.306
H 1.622 -2.501 -0.333
H 1.725 1.198 -1.205
C 0.551 0.982 2.597
C 0.087 0.451 -2.415
H 2.863 -0.036 0.573
H -2.362 -1.854 4.237
C -0.618 -0.909 -2.375
H -3.691 -0.483 5.839
C 0.892 -0.468 -0.145
C -1.471 1.345 4.494
H 0.973 3.071 2.896
H -0.276 1.157 -5.086
H 0.831 -2.424 -2.919

Rotational constants (GHz): 0.611, 0.121, 0.113

## c1cc2c[nH]cc2cc1OC[C@@H]1CC[C@@H]2SCCC[C@H]2C1, C18H23NOS

44
c1cc2c[nH]cc2cc1OC[C@@H]1CC[C@@H]2SCCC[C@H]2C1
H 4.876 -4.680 -3.070
C 2.028 -4.320 -1.715
C -0.999 3.020 1.076
O 0.042 -1.573 0.684
H 4.834 -2.528 -1.814
C 2.088 -2.153 -0.495
H -4.186 4.467 2.276
H -1.330 0.093 -0.718
H 2.235 1.790 0.966
C 2.727 -3.131 -1.312
C 1.248 2.014 0.555
C -4.034 2.672 1.068
H 1.150 0.362 -0.806
H 0.142 -5.410 -1.577
H 2.623 -1.262 -0.204
N 4.066 -4.372 -2.566
H -0.919 -3.687 -0.159
H 0.323 2.138 2.511
H 1.637 -0.517 1.473
H -4.167 2.014 1.929
H 2.776 -6.015 -2.989
C -3.513 4.018 1.547
C 0.614 -0.350 1.123
C 2.897 -5.068 -2.495
H 0.884 3.675 1.887
H 1.405 2.682 -0.296
H -3.417 4.711 0.709
H -0.790 1.653 -1.318
C 0.097 -3.573 -0.510
H -0.927 3.699 0.217
C 0.404 2.738 1.602
H -3.524 1.083 -0.294
H -5.015 2.815 0.610
C 0.687 -4.521 -1.290
C 0.582 0.733 0.050
H -2.992 2.672 -0.813
C -0.843 1.024 -0.423
C -3.091 2.020 0.063
S -1.917 3.879 2.381
H -1.811 1.098 1.503
H 0.014 -0.064 1.985
C -1.699 1.740 0.622
C 3.997 -3.199 -1.864
C 0.797 -2.388 -0.110

Rotational constants (GHz): 0.872, 0.108, 0.101